# Effects of one substituent (calculated, gas phase, 298.15 K, ±2 kJ/mol)

## Bond dissociation enthalpy

{"substituent": "H", "molecule": "NCc1ccccc1", "product": "NCc1[c]cccc1 + [H]", "bond_dissociation_enthalpy_kj_per_mol": 470.1}
{"substituent": "isopropyl", "molecule": "CC(C)c1cccc(CN)c1", "product": "CC(C)c1cc[c]c(CN)c1 + [H]", "bond_dissociation_enthalpy_kj_per_mol": 471.3}
{"substituent": "acetyl", "molecule": "CC(=O)c1cccc(CN)c1", "product": "CC(=O)c1cc[c]c(CN)c1 + [H]", "bond_dissociation_enthalpy_kj_per_mol": 471.4}
{"substituent": "aminomethyl", "molecule": "NCc1cccc(CN)c1", "product": "NCc1[c]ccc(CN)c1 + [H]", "bond_dissociation_enthalpy_kj_per_mol": 471.4}
{"substituent": "ethyl", "molecule": "CCc1cccc(CN)c1", "product": "CCc1cc[c]c(CN)c1 + [H]", "bond_dissociation_enthalpy_kj_per_mol": 471.6}
{"substituent": "benzyl", "molecule": "NCc1cccc(Cc2ccccc2)c1", "product": "NCc1[c]ccc(Cc2ccccc2)c1 + [H]", "bond_dissociation_enthalpy_kj_per_mol": 471.6}
{"substituent": "tert-butyl", "molecule": "CC(C)(C)c1cccc(CN)c1", "product": "CC(C)(C)c1cc[c]c(CN)c1 + [H]", "bond_dissociation_enthalpy_kj_per_mol": 471.6}
{"substituent": "methyl", "molecule": "Cc1cccc(CN)c1", "product": "Cc1cc[c]c(CN)c1 + [H]", "bond_dissociation_enthalpy_kj_per_mol": 471.6}
{"substituent": "hydroxymethyl", "molecule": "NCc1cccc(CO)c1", "product": "NCc1[c]ccc(CO)c1 + [H]", "bond_dissociation_enthalpy_kj_per_mol": 471.7}
{"substituent": "carbamoyl", "molecule": "NCc1cccc(C(N)=O)c1", "product": "NCc1[c]ccc(C(N)=O)c1 + [H]", "bond_dissociation_enthalpy_kj_per_mol": 471.7}
{"substituent": "methoxycarbonyl", "molecule": "COC(=O)c1cccc(CN)c1", "product": "COC(=O)c1cc[c]c(CN)c1 + [H]", "bond_dissociation_enthalpy_kj_per_mol": 472.1}
{"substituent": "ethynyl", "molecule": "C#Cc1cccc(CN)c1", "product": "C#Cc1cc[c]c(CN)c1 + [H]", "bond_dissociation_enthalpy_kj_per_mol": 472.2}
{"substituent": "methylsulfonyl", "molecule": "CS(=O)(=O)c1cccc(CN)c1", "product": "CS(=O)(=O)c1cc[c]c(CN)c1 + [H]", "bond_dissociation_enthalpy_kj_per_mol": 472.6}
{"substituent": "carboxy", "molecule": "NCc1cccc(C(=O)O)c1", "product": "NCc1[c]ccc(C(=O)O)c1 + [H]", "bond_dissociation_enthalpy_kj_per_mol": 472.6}
{"substituent": "methylthio", "molecule": "CSc1cccc(CN)c1", "product": "CSc1cc[c]c(CN)c1 + [H]", "bond_dissociation_enthalpy_kj_per_mol": 473.3}
{"substituent": "mercapto", "molecule": "NCc1cccc(S)c1", "product": "NCc1[c]ccc(S)c1 + [H]", "bond_dissociation_enthalpy_kj_per_mol": 473.5}
{"substituent": "acetamido", "molecule": "CC(=O)Nc1cccc(CN)c1", "product": "CC(=O)Nc1cc[c]c(CN)c1 + [H]", "bond_dissociation_enthalpy_kj_per_mol": 473.8}
{"substituent": "fluoro", "molecule": "NCc1cccc(F)c1", "product": "NCc1[c]ccc(F)c1 + [H]", "bond_dissociation_enthalpy_kj_per_mol": 474.9}
{"substituent": "hydroxy", "molecule": "NCc1cccc(O)c1", "product": "NCc1[c]ccc(O)c1 + [H]", "bond_dissociation_enthalpy_kj_per_mol": 475.2}
{"substituent": "dimethylamino", "molecule": "CN(C)c1cccc(CN)c1", "product": "CN(C)c1cc[c]c(CN)c1 + [H]", "bond_dissociation_enthalpy_kj_per_mol": 475.2}

{"substituent": "4-nitrophenyl", "molecule": "O=[N+]([O-])c1ccc(CC(CO)c2ccco2)cc1", "product": "[CH2]C(Cc1ccc([N+](=O)[O-])cc1)c1ccco1 + [OH]", "bond_dissociation_enthalpy_kj_per_mol": 399.8}
{"substituent": "dihydroxyboryl", "molecule": "OCC(CB(O)O)c1ccco1", "product": "[OH] + [CH2]C(CB(O)O)c1ccco1", "bond_dissociation_enthalpy_kj_per_mol": 400.6}
{"substituent": "2-furyl", "molecule": "OCC(Cc1ccco1)c1ccco1", "product": "[OH] + [CH2]C(Cc1ccco1)c1ccco1", "bond_dissociation_enthalpy_kj_per_mol": 401.0}
{"substituent": "hydroxy", "molecule": "OCC(CO)c1ccco1", "product": "[OH] + [CH2]C(CO)c1ccco1", "bond_dissociation_enthalpy_kj_per_mol": 403.4}
{"substituent": "H", "molecule": "CC(CO)c1ccco1", "product": "[CH2]C(C)c1ccco1 + [OH]", "bond_dissociation_enthalpy_kj_per_mol": 403.5}
{"substituent": "methoxy", "molecule": "COCC(CO)c1ccco1", "product": "[CH2]C(COC)c1ccco1 + [OH]", "bond_dissociation_enthalpy_kj_per_mol": 403.9}
{"substituent": "acetoxy", "molecule": "CC(=O)OCC(CO)c1ccco1", "product": "[CH2]C(COC(C)=O)c1ccco1 + [OH]", "bond_dissociation_enthalpy_kj_per_mol": 405.8}

## Proton affinity

{"substituent": "carboxy", "molecule": "CC(=O)CC(=N)C(=O)O", "product": "CC(=O)CC(=[NH2+])C(=O)O", "proton_affinity_kj_per_mol": 908.7}
{"substituent": "H", "molecule": "CC(=O)CC=N", "product": "CC(=O)CC=[NH2+]", "proton_affinity_kj_per_mol": 931.3}
{"substituent": "4-pyridyl", "molecule": "CC(=O)CC(=N)c1ccncc1", "product": "CC(=O)CC(=[NH2+])c1ccncc1", "proton_affinity_kj_per_mol": 945.1}
{"substituent": "hydroxy", "molecule": "CC(=O)CC(=N)O", "product": "CC(=O)CC(=[NH2+])O", "proton_affinity_kj_per_mol": 948.5}
{"substituent": "vinyl", "molecule": "C=CC(=N)CC(C)=O", "product": "C=CC(=[NH2+])CC(C)=O", "proton_affinity_kj_per_mol": 959.5}
{"substituent": "cyclobutyl", "molecule": "CC(=O)CC(=N)C1CCC1", "product": "CC(=O)CC(=[NH2+])C1CCC1", "proton_affinity_kj_per_mol": 974.3}
{"substituent": "phenoxy", "molecule": "CC(=O)CC(=N)Oc1ccccc1", "product": "CC(=O)CC(=[NH2+])Oc1ccccc1", "proton_affinity_kj_per_mol": 978.4}